Computed bond lengths and angles (isolated molecules, atoms numbered as in the SMILES, hydrogens last)

N#CCNC(=O)c1cccc(CN)c1:

| bond | length (Å) |
| --- | --- |
| N1#C2 | 1.156 |
| C2-C3 | 1.473 |
| C3-N4 | 1.441 |
| N4-C5 | 1.372 |
| C5=O6 | 1.217 |
| C5-C7 | 1.493 |
| C7:C8 | 1.395 |
| C8:C9 | 1.386 |
| C9:C10 | 1.393 |
| C10:C11 | 1.392 |
| C11-C12 | 1.507 |
| C12-N13 | 1.462 |
| C11:C14 | 1.394 |
| C14:C7 | 1.393 |

| angle | value (degrees) |
| --- | --- |
| N1-C2-C3 | 178.3 |
| C2-C3-N4 | 112.7 |
| C3-N4-C5 | 119.4 |
| N4-C5-O6 | 121.7 |
| N4-C5-C7 | 115.8 |
| O6-C5-C7 | 122.5 |
| C5-C7-C8 | 117.4 |
| C5-C7-C14 | 122.6 |
| C8-C7-C14 | 120.0 |
| C7-C8-C9 | 119.6 |
| C8-C9-C10 | 120.1 |
| C9-C10-C11 | 120.7 |
| C10-C11-C12 | 120.9 |
| C10-C11-C14 | 118.9 |

N#CCC(=O)/C=C/[C@H](O)c1ccc(N)cc1:

| bond | length (Å) |
| --- | --- |
| N1#C2 | 1.156 |
| C2-C3 | 1.460 |
| C3-C4 | 1.536 |
| C4=O5 | 1.211 |
| C4-C6 | 1.470 |
| C6=C7 | 1.336 |
| C7-C8 | 1.501 |
| C8-O9 | 1.421 |
| C8-C10 | 1.510 |
| C10:C11 | 1.396 |
| C11:C12 | 1.384 |
| C12:C13 | 1.399 |
| C13-N14 | 1.392 |
| C13:C15 | 1.395 |
| C15:C16 | 1.389 |
| C16:C10 | 1.394 |

| angle | value (degrees) |
| --- | --- |
| N1-C2-C3 | 178.2 |
| C2-C3-C4 | 112.0 |
| C3-C4-O5 | 118.9 |
| C3-C4-C6 | 119.2 |
| O5-C4-C6 | 121.9 |
| C4-C6-C7 | 123.9 |
| C6-C7-C8 | 124.2 |
| C7-C8-O9 | 112.1 |
| C7-C8-C10 | 111.8 |
| O9-C8-C10 | 111.8 |
| C8-C10-C11 | 119.3 |
| C8-C10-C16 | 122.3 |
| C11-C10-C16 | 118.3 |
| C10-C11-C12 | 121.1 |